## Conformers (calculated, isolated molecules, atoms numbered as in the SMILES, hydrogens last, machine-learned potential, ±0.4 kJ/mol)

### CC(C)(C)c1cncc(Cc2ccccc2)c1

conformer: shape | relative energy (kJ/mol)
- 1: C1-C2-C5-C6 3°; C8-C9-C10-C11 136°; C9-C10-C11-C12 -66° | 0.00
- 2: C1-C2-C5-C6 -179°; C8-C9-C10-C11 -125°; C9-C10-C11-C12 -117° | 0.21
- 3: C1-C2-C5-C6 -120°; C8-C9-C10-C11 -123°; C9-C10-C11-C12 -131° | 0.39
- 4: C1-C2-C5-C6 -59°; C8-C9-C10-C11 175°; C9-C10-C11-C12 -85° | 1.61

### COc1ccc(CC(=O)OOC(C)=O)cc1

- 1: C1-O2-C3-C4 180°; C5-C6-C7-C8 135°; C6-C7-C8-O9 -66°; C7-C8-O10-O11 179°; C8-O10-O11-C12 81° | 0.00
- 2: C1-O2-C3-C4 179°; C5-C6-C7-C8 -104°; C6-C7-C8-O9 -84°; C7-C8-O10-O11 -175°; C8-O10-O11-C12 -81° | 0.15
- 3: C1-O2-C3-C4 -179°; C5-C6-C7-C8 72°; C6-C7-C8-O9 -50°; C7-C8-O10-O11 179°; C8-O10-O11-C12 -78° | 0.65
- 4: C1-O2-C3-C4 0°; C5-C6-C7-C8 -73°; C6-C7-C8-O9 37°; C7-C8-O10-O11 -176°; C8-O10-O11-C12 78° | 0.80
- 5: C1-O2-C3-C4 179°; C5-C6-C7-C8 -78°; C6-C7-C8-O9 -79°; C7-C8-O10-O11 -177°; C8-O10-O11-C12 80° | 0.83

### CC[C@H](O)/C=C/C(=O)C#N

- 1: C1-C2-C3-O4 60°; C2-C3-O4-H17 168°; C2-C3-C5-C6 115°; C5-C6-C7-O8 180° | 0.00
- 2: C1-C2-C3-O4 -176°; C2-C3-O4-H17 53°; C2-C3-C5-C6 117°; C5-C6-C7-O8 179° | 0.40
- 3: C1-C2-C3-O4 -63°; C2-C3-O4-H17 177°; C2-C3-C5-C6 -117°; C5-C6-C7-O8 180° | 1.69
- 4: C1-C2-C3-O4 61°; C2-C3-O4-H17 176°; C2-C3-C5-C6 -112°; C5-C6-C7-O8 180° | 4.41
- 5: C1-C2-C3-O4 -62°; C2-C3-O4-H17 61°; C2-C3-C5-C6 121°; C5-C6-C7-O8 -1° | 6.08

### CC[C@H](O)/C=C\C(=O)C#N

- 1: C1-C2-C3-O4 -64°; C2-C3-O4-H17 164°; C2-C3-C5-C6 -167°; C5-C6-C7-O8 -16°; hydrogen bond O4-H···O8 2.07 Å | 0.00
- 2: C1-C2-C3-O4 -64°; C2-C3-O4-H17 63°; C2-C3-C5-C6 -84°; C5-C6-C7-O8 11° | 1.14
- 3: C1-C2-C3-O4 -174°; C2-C3-O4-H17 165°; C2-C3-C5-C6 -165°; C5-C6-C7-O8 -18°; hydrogen bond O4-H···O8 2.10 Å | 1.18
- 4: C1-C2-C3-O4 -59°; C2-C3-O4-H17 -62°; C2-C3-C5-C6 86°; C5-C6-C7-O8 -4°; hydrogen bond O4-H···O8 1.86 Å | 3.89
- 5: C1-C2-C3-O4 61°; C2-C3-O4-H17 164°; C2-C3-C5-C6 -90°; C5-C6-C7-O8 13° | 4.51

### FC(F)(F)O[C@@H]1CC[C@H](c2ccco2)CC1

- 1: F1-C2-O5-C6 -63°; C2-O5-C6-C7 -106°; C8-C9-C10-C11 119°; O5 on C6 axial; C10 on C9 equatorial | 0.00
- 2: F1-C2-O5-C6 177°; C2-O5-C6-C7 -107°; C8-C9-C10-C11 -57°; O5 on C6 axial; C10 on C9 equatorial | 3.28
- 3: F1-C2-O5-C6 -161°; C2-O5-C6-C7 -67°; C8-C9-C10-C11 -63°; O5 on C6 axial; C10 on C9 equatorial | 6.02
- 4: F1-C2-O5-C6 -56°; C2-O5-C6-C7 -146°; C8-C9-C10-C11 120° | 24.26
- 5: F1-C2-O5-C6 64°; C2-O5-C6-C7 -142°; C8-C9-C10-C11 119° | 25.02

### FC(F)(F)O[C@@H]1CC[C@@H](c2ccco2)CC1

- 1: F1-C2-O5-C6 62°; C2-O5-C6-C7 -133°; C8-C9-C10-C11 -119°; O5 on C6 equatorial; C10 on C9 equatorial | 0.00
- 2: F1-C2-O5-C6 79°; C2-O5-C6-C7 -67°; C8-C9-C10-C11 63°; O5 on C6 equatorial; C10 on C9 equatorial | 8.14
- 3: F1-C2-O5-C6 -47°; C2-O5-C6-C7 86°; C8-C9-C10-C11 -117°; O5 on C6 equatorial; C10 on C9 equatorial | 11.88
- 4: F1-C2-O5-C6 -74°; C2-O5-C6-C7 42°; C8-C9-C10-C11 62°; O5 on C6 equatorial; C10 on C9 equatorial | 16.86
- 5: F1-C2-O5-C6 -177°; C2-O5-C6-C7 -137°; C8-C9-C10-C11 -117° | 23.64